## Bond lengths and angles, computed (isolated molecules, atoms numbered as in the SMILES, hydrogens last)

### C=C[C@H](Cl)O/C=C/Br

bond: length (Å)
C1=C2: 1.330
C2-C3: 1.485
C3-Cl4: 1.811
C3-O5: 1.391
O5-C6: 1.364
C6=C7: 1.331
C7-Br8: 1.880

angle: value (degrees)
C1-C2-C3: 122.0
C2-C3-Cl4: 108.9
C2-C3-O5: 108.5
Cl4-C3-O5: 110.5
C3-O5-C6: 118.0
O5-C6-C7: 126.7
C6-C7-Br8: 119.7

### CC(=O)CC(=O)CCC(=O)Oc1ccccc1

bond: length (Å)
C1-C2: 1.501
C2=O3: 1.209
C2-C4: 1.528
C4-C5: 1.515
C5=O6: 1.210
C5-C7: 1.513
C7-C8: 1.514
C8-C9: 1.505
C9=O10: 1.201
C9-O11: 1.354
O11-C12: 1.395
C12:C13: 1.386
C13:C14: 1.389
C14:C15: 1.392
C15:C16: 1.390
C16:C17: 1.391
C17:C12: 1.384

angle: value (degrees)
C1-C2-O3: 123.3
C1-C2-C4: 116.1
O3-C2-C4: 120.6
C2-C4-C5: 109.0
C4-C5-O6: 121.8
C4-C5-C7: 116.2
O6-C5-C7: 122.1
C5-C7-C8: 111.5
C7-C8-C9: 110.4
C8-C9-O10: 125.2
C8-C9-O11: 110.5
O10-C9-O11: 124.2
C9-O11-C12: 117.6
O11-C12-C13: 120.6

### C#C[C@]1(C(=C)P(C)C)C[C@H]1[C@H](Cc1nnno1)[Si](C)(C)C

bond: length (Å)
C1#C2: 1.207
C2-C3: 1.447
C3-C4: 1.504
C4=C5: 1.340
C4-P6: 1.842
P6-C7: 1.841
P6-C8: 1.834
C3-C9: 1.516
C9-C10: 1.500
C10-C11: 1.512
C11-C12: 1.542
C12-C13: 1.487
C13:N14: 1.300
N14:N15: 1.376
N15:N16: 1.248
N16:O17: 1.426
C11-Si18: 1.899
Si18-C19: 1.860
Si18-C20: 1.870
Si18-C21: 1.871
C10-C3: 1.543
O17:C13: 1.324

angle: value (degrees)
C1-C2-C3: 177.2
C2-C3-C4: 116.4
C2-C3-C9: 114.6
C2-C3-C10: 112.9
C4-C3-C9: 120.1
C4-C3-C10: 121.6
C9-C3-C10: 58.7
C3-C4-C5: 122.5
C3-C4-P6: 115.1
C5-C4-P6: 122.4
C4-P6-C7: 99.8
C4-P6-C8: 101.9
C7-P6-C8: 98.2
C3-C9-C10: 61.6

### C#C[C@]1(C(=C)P(C)C)C[C@@H]1[C@@H](Cc1nnno1)[Si](C)(C)C

bond: length (Å)
C1#C2: 1.207
C2-C3: 1.443
C3-C4: 1.502
C4=C5: 1.339
C4-P6: 1.836
P6-C7: 1.831
P6-C8: 1.841
C3-C9: 1.523
C9-C10: 1.496
C10-C11: 1.511
C11-C12: 1.544
C12-C13: 1.485
C13:N14: 1.299
N14:N15: 1.377
N15:N16: 1.248
N16:O17: 1.424
C11-Si18: 1.900
Si18-C19: 1.871
Si18-C20: 1.862
Si18-C21: 1.869
C10-C3: 1.533
O17:C13: 1.325

angle: value (degrees)
C1-C2-C3: 179.3
C2-C3-C4: 116.0
C2-C3-C9: 114.7
C2-C3-C10: 116.5
C4-C3-C9: 120.9
C4-C3-C10: 117.9
C9-C3-C10: 58.6
C3-C4-C5: 120.5
C3-C4-P6: 116.2
C5-C4-P6: 123.2
C4-P6-C7: 102.2
C4-P6-C8: 99.5
C7-P6-C8: 98.8
C3-C9-C10: 61.1

### COC(=O)c1cccc2ccccc12 (1-methoxycarbonylnaphthalene)

bond: length (Å)
C1-O2: 1.430
O2-C3: 1.346
C3=O4: 1.208
C3-C5: 1.489
C5:C6: 1.378
C6:C7: 1.407
C7:C8: 1.369
C8:C9: 1.416
C9:C10: 1.417
C10:C11: 1.369
C11:C12: 1.410
C12:C13: 1.372
C13:C14: 1.420
C14:C5: 1.432
C14:C9: 1.423

angle: value (degrees)
C1-O2-C3: 114.2
O2-C3-O4: 122.2
O2-C3-C5: 111.7
O4-C3-C5: 126.1
C3-C5-C6: 118.3
C3-C5-C14: 121.6
C6-C5-C14: 120.2
C5-C6-C7: 121.3
C6-C7-C8: 119.8
C7-C8-C9: 120.8
C8-C9-C10: 120.2
C8-C9-C14: 120.0
C10-C9-C14: 119.8
C9-C10-C11: 120.8

### C=Cc1ccc(-c2ccc([N+](=O)[O-])cc2)cc1

bond: length (Å)
C1=C2: 1.336
C2-C3: 1.467
C3:C4: 1.397
C4:C5: 1.388
C5:C6: 1.395
C6-C7: 1.476
C7:C8: 1.399
C8:C9: 1.386
C9:C10: 1.386
C10-N11: 1.466
N11=O12: 1.222
N11-O13: 1.222
C10:C14: 1.386
C14:C15: 1.386
C6:C16: 1.400
C16:C17: 1.384
C17:C3: 1.399
C15:C7: 1.399

angle: value (degrees)
C1-C2-C3: 126.4
C2-C3-C4: 119.1
C2-C3-C17: 123.0
C4-C3-C17: 117.9
C3-C4-C5: 121.3
C4-C5-C6: 120.6
C5-C6-C7: 121.0
C5-C6-C16: 118.2
C7-C6-C16: 120.8
C6-C7-C8: 120.6
C6-C7-C15: 120.7
C8-C7-C15: 118.7
C7-C8-C9: 121.1
C8-C9-C10: 118.5